Computed geometry (isolated molecules, Å, at the energy minimum)

Cc1nnn(/C=C\[C@H]2CO[C@H](C(N)=O)C2)n1, C9H13N5O2:

Rotational constants (GHz): 1.066, 0.260, 0.236

29
Cc1nnn(/C=C\[C@H]2CO[C@H](C(N)=O)C2)n1 C9H13N5O2
C 3.106 0.742 4.124
C 2.343 0.785 2.853
N 0.997 0.637 2.776
N 0.685 0.727 1.511
N 1.826 0.915 0.861
C 1.951 1.089 -0.533
C 1.045 0.732 -1.443
C -0.271 0.066 -1.223
C -1.429 1.052 -1.081
O -2.607 0.308 -1.400
C -2.251 -0.873 -2.119
C -2.567 -2.134 -1.318
N -3.137 -1.919 -0.116
O -2.302 -3.233 -1.770
C -0.756 -0.766 -2.408
N 2.890 0.969 1.661
H 4.132 1.054 3.951
H 3.108 -0.268 4.530
H 2.647 1.399 4.858
H 2.892 1.547 -0.791
H 1.304 0.974 -2.467
H -0.239 -0.549 -0.323
H -1.521 1.446 -0.072
H -1.318 1.881 -1.787
H -2.843 -0.927 -3.032
H -3.423 -2.707 0.433
H -3.374 -0.982 0.153
H -0.294 -1.746 -2.489
H -0.594 -0.219 -3.338

Cc1nnn(/C=C\[C@H]2CO[C@@H](C(N)=O)C2)n1, C9H13N5O2:

Rotational constants (GHz): 1.282, 0.266, 0.244

29
Cc1nnn(/C=C\[C@H]2CO[C@@H](C(N)=O)C2)n1 C9H13N5O2
C 1.271 -1.187 4.299
C 0.541 -0.124 3.565
N -0.175 0.855 4.170
N -0.672 1.593 3.217
N -0.254 1.060 2.075
C -0.636 1.630 0.847
C -0.224 1.245 -0.362
C 0.744 0.147 -0.702
C 0.123 -1.251 -0.628
O -0.467 -1.501 -1.910
C 0.018 -0.555 -2.859
C -1.100 0.375 -3.331
N -2.343 -0.036 -3.009
O -0.854 1.382 -3.970
C 1.152 0.199 -2.176
N 0.508 -0.021 2.243
H 2.006 -0.745 4.968
H 1.775 -1.843 3.596
H 0.578 -1.771 4.900
H -1.320 2.449 0.999
H -0.639 1.818 -1.182
H 1.603 0.197 -0.037
H -0.649 -1.339 0.132
H 0.896 -1.998 -0.438
H 0.361 -1.091 -3.746
H -2.457 -0.859 -2.447
H -3.131 0.499 -3.323
H 1.256 1.206 -2.572
H 2.089 -0.337 -2.320